## Calculated enthalpies of isomers (gas phase, 298.15 K, from a machine-learned potential, ±1.9 kJ/mol)

### C6H10O4

{"isomer": "CCCC(=O)[C@H](O)C(=O)O", "relative_enthalpy_kj_per_mol": 0.0}
{"isomer": "O=C1OC[C@H](CO)[C@@H]1CO", "relative_enthalpy_kj_per_mol": 46.5}
{"isomer": "COC(=O)C[C@H](C=O)CO", "relative_enthalpy_kj_per_mol": 69.7}
{"isomer": "COCO/C=C\\CC(=O)O", "relative_enthalpy_kj_per_mol": 126.6}

### C6H10N2OS

{"isomer": "CC(=O)NCSCCC#N", "relative_enthalpy_kj_per_mol": 0.0}
{"isomer": "CCc1nnsc1CCO", "relative_enthalpy_kj_per_mol": 107.2}
{"isomer": "CS/C=C\\C=N\\NC(C)=O", "relative_enthalpy_kj_per_mol": 132.2}
{"isomer": "C=CC[C@](N)(C#N)[S@@](C)=O", "relative_enthalpy_kj_per_mol": 177.9}
{"isomer": "CSc1cc(N(C)C)on1", "relative_enthalpy_kj_per_mol": 192.3}
{"isomer": "C=CNC(=S)NCC(C)=O", "relative_enthalpy_kj_per_mol": 50.7}

### C15H18FN5O2

{"isomer": "CCOc1nnnc2nc([C@H](O)[C@]34CCC[C@H]3[C@@H](F)C4)ncc12", "relative_enthalpy_kj_per_mol": 0.0}
{"isomer": "CCOc1nnnc2nc([C@H](O)[C@]34CCC[C@@H]3[C@H](F)C4)ncc12", "relative_enthalpy_kj_per_mol": 130.4}
{"isomer": "CCOc1nnnc2nc([C@H](O)[C@@]34CCC[C@H]3[C@H](F)C4)ncc12", "relative_enthalpy_kj_per_mol": 113.3}
{"isomer": "CCOc1nnnc2nc([C@H](O)[C@]34CCC[C@H]3[C@H](F)C4)ncc12", "relative_enthalpy_kj_per_mol": 2.1}